Vibrations of O=C(CNS(=O)(=O)c1nsc(F)n1)[C@@H]1CCN[C@@H]2CCC[C@H]2C1, C13H19FN4O3S2, calculated (isolated molecules, harmonic):

Harmonic vibrations (cm^-1): 18, 30, 39, 48, 49, 61, 76, 99, 128, 156, 160, 193, 218, 233, 256, 268, 293, 296, 308, 323, 347, 355, 359, 367, 419, 454, 485, 491, 515, 524, 559, 583, 594, 598, 612, 617, 644, 689, 715, 757, 767, 790, 802, 817, 821, 845, 865, 915, 926, 931, 951, 957, 985, 997, 1009, 1031, 1045, 1068, 1086, 1107, 1112, 1140, 1159, 1174, 1178, 1194, 1206, 1208, 1230, 1250, 1256, 1263, 1266, 1290, 1305, 1306, 1311, 1328, 1331, 1337, 1350, 1355, 1367, 1376, 1380, 1406, 1416, 1426, 1432, 1455, 1462, 1483, 1488, 1493, 1495, 1498, 1505, 1506, 1522, 1579, 1773, 2895, 2939, 3014, 3020, 3025, 3032, 3042, 3050, 3050, 3060, 3060, 3084, 3093, 3100, 3107, 3114, 3118, 3522, 3557
Zero-point energy: 880 kJ/mol
Entropy at 298.15 K (vibrations below 60 cm^-1 counted as 60): 636.6 J/(mol K)
Rotational constants (GHz): 0.341, 0.172, 0.144